Relaxed molecules: calculated positions (Å); atoms in the order of the SMILES, hydrogens last

atom x y z
C1 -4.729 1.865 2.328
C2 -3.230 1.701 2.378
O3 -2.522 2.377 3.104
N4 -2.713 0.751 1.561
C5 -1.298 0.535 1.485
C6 -0.990 -0.393 0.340
O7 -1.849 -0.917 -0.333
N8 0.385 -0.639 0.182
C9 0.845 -0.547 -1.002
C10 2.272 -0.831 -1.362
C11 2.258 -1.929 -2.430
C12 2.861 0.451 -1.959
C13 3.078 -1.275 -0.151
H14 -5.212 1.155 1.661
H15 -4.953 2.879 2.001
H16 -5.124 1.744 3.333
H17 -3.288 0.223 0.928
H18 -0.761 1.476 1.344
H19 -0.898 0.093 2.400
H20 0.191 -0.247 -1.829
H21 1.666 -1.630 -3.297
H22 1.843 -2.855 -2.034
H23 3.276 -2.124 -2.766
H24 2.279 0.791 -2.817
H25 2.885 1.250 -1.219
H26 3.881 0.264 -2.295
H27 4.107 -1.474 -0.449
H28 2.660 -2.181 0.284
H29 3.079 -0.507 0.620

Bonds of each atom but hydrogen, with their lengths:
C1: C2 1.509, H14 1.087, H15 1.089, H16 1.087
C2: C1 1.509, O3 1.219, N4 1.355
O3: C2 1.219
N4: C2 1.355, C5 1.433, H17 1.005
C5: N4 1.433, C6 1.506, H18 1.093, H19 1.092
C6: C5 1.506, O7 1.211, N8 1.406
O7: C6 1.211
N8: C6 1.406, C9 1.274
C9: N8 1.274, C10 1.499, H20 1.096
C10: C9 1.499, C11 1.532, C12 1.532, C13 1.521
C11: C10 1.532, H21 1.092, H22 1.089, H23 1.090
C12: C10 1.532, H24 1.091, H25 1.089, H26 1.090
C13: C10 1.521, H27 1.090, H28 1.088, H29 1.088

Double bonds: C2=O3, C6=O7, N8=C9

SMILES: CC(=O)NCC(=O)/N=C/C(C)(C)C


atom x y z
C1 0.879 2.336 1.036
C2 0.974 0.899 0.606
O3 1.439 0.041 1.341
Si4 0.368 0.339 -1.130
C5 -0.031 -1.490 -1.029
C6 -0.830 -1.901 0.219
C7 -2.028 -1.078 0.395
N8 -2.945 -0.383 0.506
H9 1.343 2.981 0.288
H10 -0.174 2.618 1.091
H11 1.354 2.475 2.005
H12 -0.798 1.145 -1.544
H13 1.470 0.570 -2.087
H14 -0.577 -1.773 -1.931
H15 0.905 -2.049 -1.033
H16 -0.212 -1.783 1.107
H17 -1.136 -2.944 0.160

Bonds of each atom but hydrogen, with their lengths:
C1: C2 1.503, H9 1.091, H10 1.091, H11 1.088
C2: C1 1.503, O3 1.222, Si4 1.922
O3: C2 1.222
Si4: C2 1.922, C5 1.875, H12 1.477, H13 1.478
C5: Si4 1.875, C6 1.538, H14 1.092, H15 1.090
C6: C5 1.538, C7 1.464, H16 1.088, H17 1.089
C7: C6 1.464, N8 1.156
N8: C7 1.156

Double bond: C2=O3
Triple bond: C7#N8

SMILES: CC(=O)[SiH2]CCC#N


atom x y z
C1 -1.129 0.646 0.965
N2 -0.334 -0.271 0.165
C3 -0.772 -0.526 -1.192
C4 -0.114 0.411 -2.177
F5 -0.485 1.694 -1.909
F6 -0.555 0.119 -3.426
C7 0.883 -0.767 0.510
O8 1.552 -1.433 -0.268
C9 1.405 -0.499 1.904
Br10 2.039 1.333 2.046
H11 -0.808 0.630 2.000
H12 -2.173 0.338 0.924
H13 -1.044 1.666 0.593
H14 -0.519 -1.546 -1.471
H15 -1.849 -0.382 -1.251
H16 0.972 0.360 -2.164
H17 0.667 -0.639 2.686
H18 2.264 -1.136 2.062

Bonds of each atom but hydrogen, with their lengths:
C1: N2 1.454, H11 1.084, H12 1.089, H13 1.089
N2: C1 1.454, C3 1.449, C7 1.359
C3: N2 1.449, C4 1.510, H14 1.087, H15 1.088
C4: C3 1.510, F5 1.362, F6 1.356, H16 1.087
F5: C4 1.362
F6: C4 1.356
C7: N2 1.359, O8 1.223, C9 1.512
O8: C7 1.223
C9: C7 1.512, Br10 1.944, H17 1.084, H18 1.081
Br10: C9 1.944

Double bond: C7=O8

SMILES: CN(CC(F)F)C(=O)CBr